## Computed reaction thermochemistry (gas phase, 298.15 K, from a machine-learned potential, ±3 kJ/mol)

| reaction | type | ΔH (kJ/mol) |
| --- | --- | --- |
| CS(=O)(=O)CCc1cccc(Cl)c1 + C (methane) = CCS(C)(=O)=O + Cc1cccc(Cl)c1 | exchange of groups with methane | 13.0 |
| CS(=O)(=O)CCc1cccc(Cl)c1 + C (methane) = CCc1cccc(Cl)c1 + CS(C)(=O)=O (dimethyl sulfone) | exchange of groups with methane | 16.1 |